Electron affinities of radicals (calculated, isolated molecules, 298.15 K, from a machine-learned potential, ±0.03 eV)

| radical | anion | electron affinity (eV) |
| --- | --- | --- |
| COc1cccc(C(=O)O[CH]C(=O)O)c1 | COc1cccc(C(=O)O[CH-]C(=O)O)c1 | 2.022 |
| COc1cccc(C(=O)OCC([O])=O)c1 | COc1cccc(C(=O)OCC(=O)[O-])c1 | 3.966 |